# Enthalpies of isomers, calculated (gas phase, 298.15 K)

## C17H25NO (±0.3 kcal/mol)

{"isomer": "CN(C)[C@H]1C[C@H](CCc2cccc3c2CCCC3)O1", "relative_enthalpy_kcal_per_mol": 0.0}
{"isomer": "CN(C)[C@H]1C[C@@H](CCc2cccc3c2CCCC3)O1", "relative_enthalpy_kcal_per_mol": 1.0}

## C6H12ClNO (±0.4 kcal/mol)

{"isomer": "CC[C@H]1CN(Cl)CCO1", "relative_enthalpy_kcal_per_mol": 52.1}
{"isomer": "CC[C@H](Cl)CNC(C)=O", "relative_enthalpy_kcal_per_mol": 4.0}
{"isomer": "C/N=C(/CCO)CCCl", "relative_enthalpy_kcal_per_mol": 35.2}
{"isomer": "CC[C@H](Cl)CCC(N)=O", "relative_enthalpy_kcal_per_mol": 0.0}

## C8H13N (±0.4 kcal/mol)

{"isomer": "CC(C)(C#N)CC1CC1", "relative_enthalpy_kcal_per_mol": 0.5}
{"isomer": "C=C(C)/C=C/C(=C)CN", "relative_enthalpy_kcal_per_mol": 13.1}
{"isomer": "CC(C)(CC#N)C1CC1", "relative_enthalpy_kcal_per_mol": 0.0}
{"isomer": "C=CC(=C)/C=C/N(C)C", "relative_enthalpy_kcal_per_mol": 24.2}
{"isomer": "C=C(/C=C/N)C1CCC1", "relative_enthalpy_kcal_per_mol": 18.9}

## C6H10ClNO3 (±0.2 kcal/mol)

{"isomer": "COC(=O)C/N=C(/CCl)OC", "relative_enthalpy_kcal_per_mol": 3.1}
{"isomer": "COC(=O)C/N=C(\\CCl)OC", "relative_enthalpy_kcal_per_mol": 0.0}

## C15H12N4O (±0.3 kcal/mol)

{"isomer": "ON/C(=C/c1cccc2ccccc12)c1ncncn1", "relative_enthalpy_kcal_per_mol": 3.3}
{"isomer": "ON/C(=C\\c1cccc2ccccc12)c1ncncn1", "relative_enthalpy_kcal_per_mol": 0.0}

## C11H14 (±0.2 kcal/mol)

{"isomer": "C=C/C=C/C=C\\C=C\\C(=C)C", "relative_enthalpy_kcal_per_mol": 1.4}
{"isomer": "C=C/C=C/C=C/C=C\\C(=C)C", "relative_enthalpy_kcal_per_mol": 4.1}
{"isomer": "C=C/C=C/C=C/C=C/C(=C)C", "relative_enthalpy_kcal_per_mol": 0.0}
{"isomer": "C=C/C=C/C=C\\C=C/C(=C)C", "relative_enthalpy_kcal_per_mol": 6.0}

## C11H16ClN (±0.2 kcal/mol)

{"isomer": "C#C[C@]1(C)CN[C@H]2C[C@H](C)[C@H](Cl)[C@@H]21", "relative_enthalpy_kcal_per_mol": 8.4}
{"isomer": "C#C[C@]1(C)CN[C@H]2C[C@@H](C)[C@H](Cl)[C@@H]21", "relative_enthalpy_kcal_per_mol": 7.5}
{"isomer": "C#C[C@]1(C)CN[C@H]2C[C@@H](C)[C@@H](Cl)[C@H]21", "relative_enthalpy_kcal_per_mol": 0.0}
{"isomer": "C#C[C@]1(C)CN[C@@H]2C[C@H](C)[C@H](Cl)[C@H]21", "relative_enthalpy_kcal_per_mol": 7.1}

## C6H11NO2 (±0.19 kcal/mol)

{"isomer": "CO/C=C\\CNC(C)=O", "relative_enthalpy_kcal_per_mol": 1.7}
{"isomer": "CO/C=C/CNC(C)=O", "relative_enthalpy_kcal_per_mol": 0.0}